## Interaction energies (computed, gas phase, molecules kept rigid in the shapes that they have in contact, zero with the same shapes far apart, machine-learned potential, ±0.4 kJ/mol)

### C[C@@](N)(O)Br and furan (c1ccoc1), Br···C

distance (Å): energy (kJ/mol)
- 3.53: -13
- 3.73: -23
- 3.93: -26
- 4.13: -24
- 4.33: -22
- 4.63: -17
- 4.93: -12
- 5.43: -7
- 5.93: -5
- 6.93: -2
- 7.93: -1
- 9.93: 0

### C=C=CC(=O)O and thiophene (c1ccsc1), C···S

- 3.39: -8
- 3.59: -14
- 3.79: -16
- 3.99: -15
- 4.19: -13
- 4.49: -10
- 4.79: -8
- 5.29: -5
- 5.79: -3
- 6.79: -1
- 7.79: -1
- 9.79: 0

### C[C@@H](O)[C@@H](O)Br and acetaldehyde (CC=O), Br···C

- 3.21: -23
- 3.41: -34
- 3.61: -37
- 3.81: -35
- 4.01: -31
- 4.31: -24
- 4.61: -18
- 5.11: -11
- 5.61: -7
- 6.61: -3
- 7.61: -1
- 9.61: -1

### FC[C@@H]1C=N1 and chlorobenzene (Clc1ccccc1), C···C

- 2.92: -13
- 3.12: -20
- 3.32: -22
- 3.52: -21
- 3.72: -19
- 4.02: -15
- 4.32: -11
- 4.82: -7
- 5.32: -4
- 6.32: -2
- 7.32: -1
- 9.32: 0

### OC=O and phenol (Oc1ccccc1), H···O

- 1.45: -19
- 1.65: -41
- 1.85: -46
- 2.05: -43
- 2.25: -38
- 2.55: -29
- 2.85: -22
- 3.35: -13
- 3.85: -8
- 4.85: -3
- 5.85: -2
- 7.85: -1

### ammonia (N) and OC=O, N···H

- 1.36: -15
- 1.56: -43
- 1.76: -49
- 1.96: -46
- 2.16: -40
- 2.46: -30
- 2.76: -22
- 3.26: -12
- 3.76: -7
- 4.76: -3
- 5.76: -1
- 7.76: 0